## Bond dissociation enthalpies of N#Cc1ncnc2ccccc12 (computed, gas phase, 298.15 K, ±2 kJ/mol)

bond: radicals formed, bond dissociation enthalpy (kJ/mol)
C-H: N#Cc1n[c]nc2ccccc12 + [H], 459
C-H: N#Cc1ncnc2c[c]ccc12 + [H], 473
C-H: N#Cc1ncnc2cc[c]cc12 + [H], 475
C-H: N#Cc1ncnc2ccc[c]c12 + [H], 479
C-H: N#Cc1ncnc2[c]cccc12 + [H], 484
C-C: [C]#N + [c]1ncnc2ccccc12, 514